Isomers (calculated, isolated molecules, 298.15 K)

C8H15ClO3S (±1 kJ/mol):

isomer	relative enthalpy (kJ/mol)
CO[C@@H]1C[C@H](Cl)CC[C@@H]1S(C)(=O)=O	8
CO[C@@H]1C[C@@H](Cl)CC[C@H]1S(C)(=O)=O	1
CO[C@@H]1C[C@@H](Cl)CC[C@@H]1S(C)(=O)=O	0
CO[C@@H]1C[C@H](Cl)CC[C@H]1S(C)(=O)=O	0

C6H11F2NO3 (±2 kJ/mol):

isomer	relative enthalpy (kJ/mol)
CO[C@@](O)(CNC(C)=O)C(F)F	26
CO[C@@](O)(CC(F)F)NC(C)=O	0